## Bond dissociation enthalpies of FC(F)(F)N1CCOC(Cl)C1, computed (gas phase, 298.15 K, some bonds left out, machine-learned potential, ±2 kJ/mol)

bond	radicals formed	bond dissociation enthalpy (kJ/mol)
C-Cl	FC(F)(F)N1C[CH]OCC1 + chlorine atom, [Cl]	351.4
C-H	FC(F)(F)N1[CH]COC(Cl)C1 + hydrogen atom, [H]	402.6
C-N	F[C](F)F + ClC1C[N]CCO1	403.4
C-H	FC(F)(F)N1CCO[C](Cl)C1 + hydrogen atom, [H]	406.4
C-H	FC(F)(F)N1C[CH]OC(Cl)C1 + hydrogen atom, [H]	415.6
C-F	fluorine atom, [F] + F[C](F)N1CCOC(Cl)C1	523.8